Computed geometry and vibrations (gas phase, Å, at the energy minimum):

N#CC[C@@H](O)[C@@H](O)CCc1ccccc1, C12H15NO2

30
N#CC[C@@H](O)[C@@H](O)CCc1ccccc1 C12H15NO2
N 0.7961 -0.3091 -4.3304
C -0.1757 0.1027 -3.8573
C -1.4177 0.5161 -3.2046
C -1.7423 -0.4378 -2.0497
O -1.9057 -1.7623 -2.5130
C -0.6968 -0.3636 -0.9406
O -0.5588 1.0183 -0.6423
C -1.1143 -1.1902 0.2689
C 0.0454 -1.5528 1.2043
C 0.7773 -0.3555 1.7514
C 0.2076 0.4239 2.7618
C 0.8466 1.5663 3.2267
C 2.0707 1.9515 2.6864
C 2.6521 1.1820 1.6864
C 2.0089 0.0357 1.2253
H -1.3082 1.5311 -2.8307
H -2.2222 0.4836 -3.9373
H -2.7079 -0.1426 -1.6379
H -1.0982 -2.0259 -2.9662
H 0.2480 -0.7566 -1.3452
H 0.0643 1.1103 0.0844
H -1.8756 -0.6241 0.8113
H -1.5766 -2.1116 -0.0867
H 0.7505 -2.1864 0.6627
H -0.3457 -2.1475 2.0315
H -0.7470 0.1327 3.1819
H 0.3902 2.1576 4.0079
H 2.5660 2.8428 3.0437
H 3.6034 1.4709 1.2628
H 2.4656 -0.5594 0.4445

Harmonic vibrations (cm^-1): 22, 37, 58, 67, 73, 130, 140, 206, 221, 302, 337, 343, 363, 375, 381, 401, 411, 439, 470, 507, 521, 575, 629, 687, 714, 765, 775, 843, 864, 876, 903, 918, 942, 976, 991, 1008, 1017, 1026, 1050, 1058, 1096, 1107, 1116, 1133, 1172, 1182, 1200, 1224, 1234, 1251, 1270, 1279, 1315, 1332, 1355, 1363, 1372, 1377, 1396, 1425, 1457, 1467, 1482, 1487, 1497, 1532, 1630, 1652, 2292, 2965, 3038, 3039, 3079, 3085, 3088, 3100, 3145, 3170, 3172, 3189, 3198, 3210, 3787, 3803
Zero-point energy: 659 kJ/mol
Entropy at 298.15 K (vibrations below 60 cm^-1 counted as 60): 509.2 J/(mol K)
Rotational constants (GHz): 1.139, 0.324, 0.292

N#CC[C@@H](O)[C@H](O)CCc1ccccc1, C12H15NO2

30
N#CC[C@@H](O)[C@H](O)CCc1ccccc1 C12H15NO2
N -1.7963 -2.7950 -0.7324
C -1.4018 -2.2519 -1.6736
C -0.8361 -1.5573 -2.8316
C -0.7235 -0.0509 -2.6219
O -2.0209 0.4834 -2.7643
C -0.1431 0.3312 -1.2718
O -0.1340 1.7595 -1.2704
C 1.2429 -0.2476 -1.0305
C 1.9202 0.3365 0.2140
C 1.0228 0.3518 1.4258
C 0.4082 -0.8171 1.8819
C -0.4492 -0.7890 2.9737
C -0.7070 0.4104 3.6324
C -0.1010 1.5792 3.1911
C 0.7562 1.5466 2.0934
H 0.1435 -1.9864 -3.0380
H -1.4716 -1.7344 -3.6974
H -0.0632 0.3448 -3.4028
H -1.9720 1.3876 -2.4375
H -0.8307 -0.0251 -0.5000
H -0.1602 2.0503 -0.3551
H 1.1477 -1.3302 -0.9206
H 1.8761 -0.0604 -1.9013
H 2.2426 1.3556 0.0006
H 2.8219 -0.2410 0.4259
H 0.5859 -1.7550 1.3714
H -0.9231 -1.7021 3.3046
H -1.3768 0.4314 4.4800
H -0.2925 2.5156 3.6961
H 1.2349 2.4594 1.7583

Harmonic vibrations (cm^-1): 26, 35, 43, 69, 109, 135, 160, 184, 208, 312, 324, 352, 366, 372, 392, 412, 437, 456, 486, 498, 520, 605, 628, 694, 712, 749, 773, 818, 862, 865, 906, 926, 966, 983, 990, 1009, 1010, 1019, 1050, 1066, 1095, 1114, 1121, 1139, 1174, 1199, 1203, 1231, 1232, 1236, 1259, 1295, 1325, 1345, 1354, 1364, 1383, 1383, 1416, 1422, 1459, 1468, 1483, 1488, 1501, 1533, 1631, 1653, 2297, 3002, 3031, 3046, 3048, 3077, 3079, 3096, 3128, 3158, 3175, 3188, 3198, 3210, 3797, 3817
Zero-point energy: 660 kJ/mol
Entropy at 298.15 K (vibrations below 60 cm^-1 counted as 60): 503.6 J/(mol K)
Rotational constants (GHz): 0.931, 0.399, 0.347

O=[N+]([O-])/C=C/C=C\C1CCC1, C8H11NO2

22
O=[N+]([O-])/C=C/C=C\C1CCC1 C8H11NO2
O 0.8659 2.5329 -4.7049
N 0.3241 2.1007 -3.6933
O -0.8494 2.2788 -3.3968
C 1.1691 1.3255 -2.8072
C 0.6783 0.8106 -1.6770
C 1.4889 0.0317 -0.7669
C 1.0437 -0.5224 0.3750
C -0.3266 -0.4692 0.9381
C -0.4911 -0.0046 2.4104
C -1.5832 -1.0804 2.5845
C -0.9850 -1.8091 1.3635
H 2.1772 1.2347 -3.1750
H -0.3633 0.9969 -1.4568
H 2.5277 -0.1069 -1.0402
H 1.7597 -1.0849 0.9668
H -1.0116 0.0878 0.3008
H 0.4004 -0.2513 2.9876
H -0.7507 1.0374 2.5804
H -2.5708 -0.6811 2.3603
H -1.6223 -1.6174 3.5284
H -0.2216 -2.5258 1.6672
H -1.6596 -2.2838 0.6552

Harmonic vibrations (cm^-1): 30, 49, 65, 124, 144, 177, 225, 268, 326, 391, 495, 506, 596, 668, 710, 755, 781, 795, 806, 865, 912, 940, 949, 980, 983, 992, 1020, 1039, 1084, 1104, 1190, 1208, 1234, 1252, 1255, 1259, 1272, 1284, 1290, 1311, 1359, 1385, 1456, 1483, 1492, 1517, 1578, 1652, 1695, 3058, 3060, 3074, 3087, 3122, 3124, 3136, 3140, 3170, 3210, 3251
Zero-point energy: 475 kJ/mol
Entropy at 298.15 K (vibrations below 60 cm^-1 counted as 60): 435.3 J/(mol K)
Rotational constants (GHz): 3.020, 0.385, 0.361

O=[N+]([O-])/C=C\C=C\C1CCC1, C8H11NO2

22
O=[N+]([O-])/C=C\C=C\C1CCC1 C8H11NO2
O 4.2488 -3.2538 -1.3220
N 3.2651 -2.6415 -0.9199
O 2.2478 -3.1690 -0.4877
C 3.3610 -1.1995 -0.9798
C 2.3711 -0.3427 -0.6899
C 1.0097 -0.5807 -0.2637
C 0.1742 0.4498 -0.0478
C -1.2379 0.3149 0.3744
C -1.7283 1.1219 1.6058
C -3.0698 1.3375 0.8751
C -2.3297 1.0503 -0.4477
H 4.3371 -0.8910 -1.3111
H 2.6459 0.6998 -0.8088
H 0.6753 -1.5967 -0.1262
H 0.5391 1.4649 -0.1914
H -1.5017 -0.7373 0.4881
H -1.7287 0.6189 2.5696
H -1.1742 2.0575 1.6890
H -3.5636 2.2992 0.9861
H -3.7769 0.5435 1.1091
H -1.9251 1.9677 -0.8763
H -2.8394 0.4861 -1.2249

Harmonic vibrations (cm^-1): 30, 39, 74, 104, 153, 162, 246, 309, 330, 386, 464, 475, 610, 659, 700, 787, 790, 813, 823, 875, 915, 939, 940, 954, 975, 993, 1023, 1038, 1087, 1132, 1194, 1206, 1228, 1258, 1259, 1264, 1265, 1285, 1294, 1329, 1365, 1382, 1421, 1482, 1492, 1517, 1576, 1655, 1691, 3056, 3058, 3070, 3072, 3117, 3121, 3124, 3138, 3156, 3232, 3258
Zero-point energy: 475 kJ/mol
Entropy at 298.15 K (vibrations below 60 cm^-1 counted as 60): 433.9 J/(mol K)
Rotational constants (GHz): 4.059, 0.356, 0.345

OB(O)C(c1ccccc1)c1ccccc1, C13H13BO2

29
OB(O)C(c1ccccc1)c1ccccc1 C13H13BO2
O 0.7900 2.2959 -2.3815
B 1.0178 1.1404 -1.7032
O 1.7518 0.1631 -2.3077
C 0.4026 0.9876 -0.2429
C -1.0923 0.7488 -0.2986
C -1.6905 0.0828 -1.3683
C -3.0600 -0.1650 -1.3807
C -3.8537 0.2532 -0.3202
C -3.2696 0.9213 0.7516
C -1.9020 1.1638 0.7602
C 1.1411 -0.0744 0.5483
C 0.6848 -1.3903 0.6351
C 1.4254 -2.3573 1.3113
C 2.6332 -2.0253 1.9110
C 3.0977 -0.7157 1.8326
C 2.3586 0.2463 1.1565
H 1.1881 2.2830 -3.2547
H 1.9021 -0.5890 -1.7294
H 0.5604 1.9454 0.2612
H -1.0860 -0.2476 -2.2046
H -3.5042 -0.6801 -2.2208
H -4.9177 0.0644 -0.3300
H -3.8795 1.2534 1.5801
H -1.4510 1.6785 1.5990
H -0.2633 -1.6576 0.1882
H 1.0502 -3.3693 1.3737
H 3.2051 -2.7757 2.4377
H 4.0339 -0.4436 2.2994
H 2.7273 1.2630 1.0969

Harmonic vibrations (cm^-1): 2, 30, 36, 64, 84, 110, 222, 233, 281, 293, 314, 409, 410, 468, 478, 513, 551, 577, 614, 625, 627, 641, 678, 711, 714, 754, 765, 814, 858, 864, 871, 879, 934, 935, 987, 992, 1005, 1007, 1018, 1019, 1030, 1049, 1052, 1053, 1099, 1101, 1167, 1173, 1176, 1201, 1204, 1205, 1232, 1276, 1316, 1336, 1358, 1365, 1374, 1438, 1482, 1487, 1530, 1533, 1627, 1630, 1648, 1653, 3037, 3162, 3166, 3172, 3179, 3186, 3189, 3195, 3196, 3207, 3208, 3831, 3853
Zero-point energy: 615 kJ/mol
Entropy at 298.15 K (vibrations below 60 cm^-1 counted as 60): 493.4 J/(mol K)
Rotational constants (GHz): 0.771, 0.403, 0.316

O=C(Oc1cnn[nH]1)[C@@H]1CCN[C@@H]2CCSC[C@H]2C1, C12H18N4O2S

37
O=C(Oc1cnn[nH]1)[C@@H]1CCN[C@@H]2CCSC[C@H]2C1 C12H18N4O2S
O 0.3955 2.5685 -2.0819
C 0.5278 1.9575 -1.0558
O 0.7958 2.5547 0.1424
C 0.8879 3.9100 0.2384
C 1.1233 4.6487 1.3656
N 1.1372 5.9593 1.0030
N 0.9247 6.0581 -0.2770
N 0.7709 4.8104 -0.7568
C 0.3882 0.4715 -0.8713
C 0.6129 -0.2383 -2.2044
C 0.7401 -1.7565 -2.0925
N -0.2917 -2.4699 -1.3564
C -0.2970 -2.2369 0.0830
C -0.6653 -3.5244 0.8177
C -0.4205 -3.4304 2.3159
S -1.3899 -2.1291 3.1062
C -0.9092 -0.7684 2.0237
C -1.1742 -1.0657 0.5480
C -1.0229 0.2035 -0.3049
H 1.2782 4.3230 2.3764
H 0.5948 4.6270 -1.7290
H 1.1406 0.1768 -0.1357
H -0.2163 0.0186 -2.8671
H 1.5169 0.1480 -2.6808
H 1.6917 -2.0032 -1.6155
H 0.7853 -2.1711 -3.1004
H -1.2076 -2.3243 -1.7610
H 0.7403 -2.0051 0.3541
H -1.7130 -3.7672 0.6253
H -0.0579 -4.3285 0.3997
H -0.7025 -4.3545 2.8181
H 0.6389 -3.2549 2.5154
H -1.4996 0.0862 2.3548
H 0.1451 -0.5242 2.1836
H -2.2191 -1.3838 0.4708
H -1.3437 1.0519 0.3036
H -1.7057 0.1627 -1.1552

Harmonic vibrations (cm^-1): 21, 37, 41, 66, 76, 100, 153, 164, 191, 219, 246, 280, 295, 330, 338, 342, 356, 374, 392, 437, 452, 513, 533, 584, 622, 687, 691, 700, 706, 717, 743, 770, 797, 807, 823, 837, 857, 885, 909, 915, 964, 980, 991, 1007, 1030, 1048, 1065, 1075, 1084, 1089, 1097, 1122, 1123, 1147, 1154, 1175, 1190, 1196, 1229, 1236, 1249, 1260, 1287, 1301, 1304, 1319, 1328, 1336, 1342, 1352, 1362, 1373, 1381, 1391, 1398, 1411, 1425, 1468, 1474, 1477, 1482, 1487, 1492, 1501, 1506, 1621, 1802, 2996, 3015, 3025, 3032, 3034, 3035, 3037, 3038, 3053, 3075, 3080, 3088, 3090, 3092, 3108, 3292, 3528, 3664
Zero-point energy: 810 kJ/mol
Entropy at 298.15 K (vibrations below 60 cm^-1 counted as 60): 552.7 J/(mol K)
Rotational constants (GHz): 0.628, 0.171, 0.140